Proton affinities of CNC12OCCCC1CS2 (computed, isolated molecules, 298.15 K, ±2 kJ/mol)

| ion formed | atom | proton affinity (kJ/mol) |
| --- | --- | --- |
| C[NH2+]C12OCCCC1CS2 | N | 944 |